Computed positions (bohr), relaxed molecules. Atoms in no particular order

24
C9H13NO
C 2.402 -7.136 2.297
C -4.427 -0.759 -1.589
H 2.521 1.719 -3.123
H -5.685 -0.756 0.056
H -3.554 3.863 -1.338
C -0.380 -1.236 0.381
C 3.101 -2.276 3.428
C 1.719 3.595 -3.397
C -2.014 2.949 -0.310
H -2.351 3.232 1.715
C 0.376 4.388 -1.025
H 3.200 4.948 -3.822
H -4.188 -2.701 -2.220
H -5.319 0.313 -3.103
H 2.139 -9.075 1.860
H 2.916 -2.041 5.471
H 5.052 -1.768 2.976
C 1.313 -0.495 2.108
N -1.965 0.318 -1.029
C 2.727 -4.940 2.816
H -0.550 -3.223 -0.082
H 0.390 3.457 -4.963
O 1.070 6.148 0.262
H 1.511 1.472 2.629

Bonds of each atom but hydrogen, with their lengths:
C1: H15 2.005, C20 2.280
C2: H4 2.071, H13 2.056, H14 2.058, N19 2.745
C6: C18 2.529, N19 2.630, H21 2.047
C7: H16 2.065, H17 2.066, C18 2.848, C20 2.759
C8: H3 2.059, C11 2.839, H12 2.051, H22 2.059
C9: H5 2.065, H10 2.072, C11 2.880, N19 2.728
C11: C8 2.839, C9 2.880, O23 2.288
C18: C6 2.529, C7 2.848, H24 2.044
N19: C2 2.745, C6 2.630, C9 2.728
C20: C1 2.280, C7 2.759
O23: C11 2.288

Double bonds: C6=C18, C11=O23
Triple bond: C1#C20

SMILES: C#CC/C=C/N(C)CC(C)=O

Atoms in the order of the SMILES: C1, C20, C7, C18, C6, N19, C2, C9, C11, C8, O23

31
C13H16O2
H 4.784 -4.416 1.662
H -0.224 4.724 6.023
H -1.576 -7.735 -3.282
C -3.743 3.095 -3.174
H -1.394 -4.361 -4.182
C 1.712 -5.795 -2.150
H -0.028 0.535 3.486
C 3.282 -3.436 -2.082
H 4.993 -0.381 3.530
O -2.346 3.974 -1.208
H 2.232 -1.876 -2.920
C -2.908 -0.167 -0.657
H 4.957 -3.737 -3.262
C -3.891 4.877 4.508
C -1.491 4.127 4.531
C -1.853 1.959 0.317
H -4.621 6.081 5.985
C -4.157 0.578 -2.939
C 4.153 -2.812 0.547
C 3.594 1.944 0.418
H -4.289 4.473 -4.561
C -0.540 -5.975 -3.259
C -0.299 2.402 2.621
H 5.288 3.062 0.075
H -5.211 -0.594 -4.223
O 2.101 3.471 2.049
C 4.286 -0.527 1.610
H 2.515 -7.449 -1.240
H -2.782 -2.034 0.143
H 2.634 1.672 -1.388
H -5.177 4.317 3.023

Bonds of each atom but hydrogen, with their lengths:
C4: O10 2.567, C18 2.562, H21 2.030
C6: C8 2.835, C22 2.517, H28 2.051
C8: C6 2.835, H11 2.059, H13 2.071, C19 2.839
O10: C4 2.567, C16 2.575
C12: C16 2.565, C18 2.706, H29 2.035
C14: C15 2.515, H17 2.041, H31 2.043
C15: H2 2.046, C14 2.515, C23 2.836
C16: O10 2.575, C12 2.565, C23 2.814
C18: C4 2.562, C12 2.706, H25 2.033
C19: H1 2.053, C8 2.839, C27 2.524
C20: H24 2.058, O26 2.687, C27 2.829, H30 2.063
C22: H3 2.042, H5 2.046, C6 2.517
C23: H7 2.075, C15 2.836, C16 2.814, O26 2.689
O26: C20 2.687, C23 2.689
C27: H9 2.051, C19 2.524, C20 2.829

Double bonds: C6=C22, C14=C15, C19=C27
Aromatic bonds: C4:O10, C4:C18, O10:C16, C12:C16, C12:C18

SMILES: C=CC/C=C\CO[C@@H](C=C)c1ccco1

Atoms in the order of the SMILES: C22, C6, C8, C19, C27, C20, O26, C23, C15, C14, C16, C12, C18, C4, O10

30
C11H16O3
H 3.975 -0.713 5.844
H -2.513 1.679 -1.703
C 0.956 -0.369 -1.996
H -1.433 -7.528 -5.841
H -2.493 -1.232 -0.075
O 0.137 -1.795 -4.184
H 2.151 -1.582 -0.841
C -3.153 2.763 3.120
C -1.155 -5.528 -6.184
C -0.307 -4.269 -3.792
C -3.594 2.920 5.838
C 4.794 2.323 -2.282
H 5.772 1.114 -0.953
H -2.121 2.307 7.118
H -4.923 4.296 6.564
C 0.708 0.095 3.718
H 3.989 2.315 4.103
H -2.913 -4.672 -6.821
C 2.436 1.816 -2.993
H 1.464 3.033 -4.326
C 3.010 0.591 4.604
H 0.247 -5.242 -7.659
O -0.049 -5.300 -1.780
C -1.368 0.441 -0.508
O -4.706 0.939 4.362
C -0.723 1.803 1.966
H -4.213 4.042 1.912
H 5.800 3.948 -2.998
H -0.234 -1.651 4.234
H 0.452 3.454 1.545

Bonds of each atom but hydrogen, with their lengths:
C3: O6 2.737, H7 2.058, C19 2.821, C24 2.876
O6: C3 2.737, C10 2.544
C8: C11 2.758, O25 2.698, C26 2.856, H27 2.054
C9: H4 2.048, C10 2.833, H18 2.056, H22 2.055
C10: O6 2.544, C9 2.833, O23 2.275
C11: C8 2.758, H14 2.045, H15 2.046, O25 2.709
C12: H13 2.046, C19 2.515, H28 2.041
C16: C21 2.516, C26 2.835, H29 2.050
C19: C3 2.821, C12 2.515, H20 2.050
C21: H1 2.042, C16 2.516, H17 2.045
O23: C10 2.275
C24: H2 2.067, C3 2.876, H5 2.062, C26 2.897
O25: C8 2.698, C11 2.709
C26: C8 2.856, C16 2.835, C24 2.897, H30 2.070

Double bonds: C10=O23, C12=C19, C16=C21

SMILES: C=C[C@@H](C[C@H](C=C)[C@@H]1CO1)OC(C)=O

Atoms in the order of the SMILES: C12, C19, C3, C24, C26, C16, C21, C8, C11, O25, O6, C10, C9, O23